**Bonds broken and formed (computed, gas phase, 298.15 K, bond dissociation enthalpies in kJ/mol, from a machine-learned potential, ±2 kJ/mol)**

C=CC(C=O)C(F)F + chloromethane, CCl → methane, C + C=CC(C=O)C(F)(F)Cl
Broken: H-C in C=CC(C=O)C(F)F 426.7, C-Cl in chloromethane, CCl 349.7
Formed: H-C in methane, C 438.0, C-Cl in C=CC(C=O)C(F)(F)Cl 359.5
ΔH = 776.4 - 797.5 = -21.1 kJ/mol

CC(=O)ON=CCl + methane, C → CCC(=O)ON=CCl + hydrogen, [H][H]
Broken: C-H in CC(=O)ON=CCl 412.3, C-H in methane, C 438.0
Formed: C-C in CCC(=O)ON=CCl 362.9, H-H in hydrogen, [H][H] 435.4
ΔH = 850.3 - 798.3 = 52.0 kJ/mol

COC(=O)C(N)Cl + chloromethane, CCl → methylamine, CN + COC(=O)C(Cl)Cl
Broken: N-C in COC(=O)C(N)Cl 350.3, C-Cl in chloromethane, CCl 349.7
Formed: N-C in methylamine, CN 352.4, C-Cl in COC(=O)C(Cl)Cl 292.7
ΔH = 700.0 - 645.1 = 54.9 kJ/mol

CC(F)CCN(C)C + hydrogen peroxide, OO → CN(C)CCO + CC(O)F
Broken: C-C in CC(F)CCN(C)C 381.6, O-O in hydrogen peroxide, OO 209.5
Formed: C-O in CN(C)CCO 401.7, C-O in CC(O)F 436.0
ΔH = 591.1 - 837.7 = -246.6 kJ/mol

CN(C)CSC[N+](=O)[O-] + hydrogen chloride, Cl → O=[N+]([O-])CCl + CN(C)CS
Broken: C-S in CN(C)CSC[N+](=O)[O-] 304.1, Cl-H in hydrogen chloride, Cl 431.1
Formed: C-Cl in O=[N+]([O-])CCl 322.9, S-H in CN(C)CS 364.3
ΔH = 735.2 - 687.2 = 48.0 kJ/mol